Heats of reaction (calculated, isolated molecules, 298.15 K, ±2 kJ/mol):

reaction: type; heat of reaction (kJ/mol)
- NC(=O)C=CCCO + ClCl (chlorine) → NC(=O)C=CC(Cl)CO + Cl (hydrogen chloride): chlorination of a saturated carbon; -122.5
- FC1C=CCOO1 + ClCl (chlorine) → FC1(Cl)C=CCOO1 + Cl (hydrogen chloride): chlorination of a saturated carbon; -121.0
- O=C(O)CC=CCBr + Cl (hydrogen chloride) → O=C(O)CC=CCCl + Br (hydrogen bromide): exchange of bromine for chlorine; 11.0
- C=CCSCOC(C)=O + C (methane) → C=CCSCOC=O + CC (ethane): exchange of groups with methane; 42.1
- C=C(C)CC(N)C#N + [H][H] (hydrogen) → CC(C)CC(N)C#N: hydrogenation of the C=C bond; -118.1
- C=C(C)C(=O)C(=O)O + Cl (hydrogen chloride) → CC(C)(Cl)C(=O)C(=O)O: addition of hydrogen chloride to the C=C bond; -48.8
- C#Cc1ncc[nH]1 + O[N+](=O)[O-] (nitric acid) → C#Cc1nc([N+](=O)[O-])c[nH]1 + O (water): nitration of the aromatic ring with nitric acid; -113.3
- NS(=O)(=O)c1cscn1 + O[N+](=O)[O-] (nitric acid) → NS(=O)(=O)c1csc([N+](=O)[O-])n1 + O (water): nitration of the aromatic ring with nitric acid; -88.1
- OCCC1=NOCC1 + C (methane) → CC1=NOCC1 + CCO (ethanol): exchange of groups with methane; 19.1
- C#CCc1ccccc1 (propargylbenzene) + O[N+](=O)[O-] (nitric acid) → C#CCc1ccccc1[N+](=O)[O-] + O (water): nitration of the aromatic ring with nitric acid; -120.5
- CC(CC(=O)O)[N+](=O)[O-] → CC(C)[N+](=O)[O-] + O=C=O (carbon dioxide): loss of carbon dioxide; -32.5
- CN=CC(N)=O + C (methane) → C=NC + CC(N)=O (acetamide): exchange of groups with methane; 34.9